A relaxed molecule: calculated positions (Å); atoms in the order of the SMILES, hydrogens last

34
C15H18O
C 1.954 -0.640 2.625
C 0.828 0.039 2.842
C 0.298 1.117 1.939
C 0.453 2.452 2.639
O -0.449 3.222 2.852
C -1.141 0.870 1.509
C -1.296 -0.392 0.647
C -2.739 -0.588 0.278
C -3.479 -1.625 0.667
C -0.422 -0.335 -0.587
C -0.527 0.712 -1.503
C 0.287 0.760 -2.628
C 1.231 -0.236 -2.878
C 2.088 -0.199 -4.112
C 1.336 -1.280 -1.961
C 0.522 -1.329 -0.834
H 2.295 -1.397 3.316
H 2.554 -0.459 1.743
H 0.237 -0.170 3.728
H 0.952 1.167 1.060
H 1.484 2.685 2.961
H -1.775 0.778 2.393
H -1.507 1.742 0.965
H -0.979 -1.255 1.238
H -3.185 0.183 -0.343
H -3.060 -2.411 1.283
H -4.516 -1.716 0.381
H -1.245 1.505 -1.337
H 0.189 1.585 -3.322
H 2.224 0.822 -4.464
H 3.070 -0.628 -3.921
H 1.629 -0.770 -4.919
H 2.066 -2.063 -2.127
H 0.624 -2.147 -0.133

Bonds of each atom but hydrogen, with their lengths:
C1: C2 1.333, H17 1.080, H18 1.082
C2: C1 1.333, C3 1.503, H19 1.085
C3: C2 1.503, C4 1.515, C6 1.522, H20 1.097
C4: C3 1.515, O5 1.205, H21 1.105
O5: C4 1.205
C6: C3 1.522, C7 1.536, H22 1.092, H23 1.091
C7: C6 1.536, C8 1.502, C10 1.513, H24 1.093
C8: C7 1.502, C9 1.332, H25 1.086
C9: C8 1.332, H26 1.083, H27 1.080
C10: C7 1.513, C11 1.395, C16 1.393
C11: C10 1.395, C12 1.389, H28 1.083
C12: C11 1.389, C13 1.395, H29 1.083
C13: C12 1.395, C14 1.503, C15 1.394
C14: C13 1.503, H30 1.089, H31 1.089, H32 1.090
C15: C13 1.394, C16 1.391, H33 1.083
C16: C10 1.393, C15 1.391, H34 1.082

Double bonds: C1=C2, C4=O5, C8=C9
Aromatic bonds: C10:C11, C10:C16, C11:C12, C12:C13, C13:C15, C15:C16

C3 [C@H]: H20, C4, C6 anticlockwise seen from C2
C7 [C@@H]: H24, C8, C10 clockwise seen from C6

SMILES: C=C[C@H](C=O)C[C@@H](C=C)c1ccc(C)cc1